# Reaction thermochemistry, computed (gas phase, 298.15 K, from a machine-learned potential, ±3 kJ/mol)

reaction: type | ΔH (kJ/mol)
CS(=O)(=O)CC(=O)OCCO + methane (C) -> ethanol (CCO) + COC(=O)CS(C)(=O)=O: exchange of groups with methane | 33
CS(=O)(=O)CC(=O)OCCO + chlorine (ClCl) -> O=C(CS(=O)(=O)CCl)OCCO + hydrogen chloride (Cl): chlorination of a saturated carbon | -94
CS(=O)(=O)CC(=O)OCCO + methane (C) -> CCOC(=O)CS(C)(=O)=O + methanol (CO): exchange of groups with methane | 33
CS(=O)(=O)CC(=O)OCCO -> C=COC(=O)CS(C)(=O)=O + water (O): loss of water | 52
CS(=O)(=O)CC(=O)OCCO -> CS(=O)(=O)CC(=O)OCC=O + hydrogen ([H][H]): loss of hydrogen from the alcohol | 95
CS(=O)(=O)CC(=O)OCCO + water (O) -> CS(=O)(=O)CC(=O)O + ethylene glycol (OCCO): hydrolysis of the C(=O)-O bond | 30
CS(=O)(=O)CC(=O)OCCO + chlorine (ClCl) -> CS(=O)(=O)CC(=O)OCC(O)Cl + hydrogen chloride (Cl): chlorination of a saturated carbon | -125
CS(=O)(=O)CC(=O)OCO + chlorine (ClCl) -> O=C(CS(=O)(=O)CCl)OCO + hydrogen chloride (Cl): chlorination of a saturated carbon | -85
CS(=O)(=O)CC(=O)OCO + water (O) -> CS(=O)(=O)CC(=O)O + OCO: hydrolysis of the C(=O)-O bond | 16
CS(=O)(=O)CC(=O)OCO + methane (C) -> CC(=O)OCO + dimethyl sulfone (CS(C)(=O)=O): exchange of groups with methane | -4
CS(=O)(=O)CC(=O)OCO + methane (C) -> CCS(C)(=O)=O + O=COCO: exchange of groups with methane | 25
CS(=O)(=O)CC(=O)OCO -> CS(=O)(=O)CC(=O)OC=O + hydrogen ([H][H]): loss of hydrogen from the alcohol | 69
CS(=O)(=O)CC(=O)OCO + chlorine (ClCl) -> CS(=O)(=O)CC(=O)OC(O)Cl + hydrogen chloride (Cl): chlorination of a saturated carbon | -117
CS(=O)(=O)CC(=O)OCc1ccccc1 + nitric acid (O[N+](=O)[O-]) -> CS(=O)(=O)CC(=O)OCc1ccccc1[N+](=O)[O-] + water (O): nitration of the aromatic ring with nitric acid | -122
CS(=O)(=O)CC(=O)OCc1ccccc1 + chlorine (ClCl) -> CS(=O)(=O)CC(=O)OCc1ccc(Cl)cc1 + hydrogen chloride (Cl): chlorination of the aromatic ring | -121
CS(=O)(=O)CC(=O)OCc1ccccc1 + methane (C) -> COC(=O)CS(C)(=O)=O + toluene (Cc1ccccc1): exchange of groups with methane | 19
CS(=O)(=O)CC(=O)OCc1ccccc1 + chlorine (ClCl) -> CS(=O)(=O)CC(=O)OCc1ccccc1Cl + hydrogen chloride (Cl): chlorination of the aromatic ring | -125
CS(=O)(=O)CC(=O)OCc1ccccc1 + chlorine (ClCl) -> CS(=O)(=O)C(Cl)C(=O)OCc1ccccc1 + hydrogen chloride (Cl): chlorination of a saturated carbon | -92
CS(=O)(=O)CC(=O)OCc1ccccc1 + methane (C) -> CCS(C)(=O)=O + O=COCc1ccccc1: exchange of groups with methane | 29
CS(=O)(=O)CC(=O)OCc1ccccc1 + chlorine (ClCl) -> CS(=O)(=O)CC(=O)OC(Cl)c1ccccc1 + hydrogen chloride (Cl): chlorination of a saturated carbon | -116
CS(=O)(=O)CC(=O)OCc1ccccc1 + water (O) -> CS(=O)(=O)CC(=O)O + benzyl alcohol (OCc1ccccc1): hydrolysis of the C(=O)-O bond | 25
CS(=O)(=O)COC(=O)CBr + methane (C) -> bromoethane (CCBr) + CS(=O)(=O)COC=O: exchange of groups with methane | 22
CS(=O)(=O)COC(=O)CBr + water (O) -> CS(=O)(=O)CO + O=C(O)CBr: hydrolysis of the C(=O)-O bond | 0
CS(=O)(=O)COC(=O)CBr + hydrogen chloride (Cl) -> CS(=O)(=O)COC(=O)CCl + hydrogen bromide (Br): exchange of bromine for chlorine | 11
CS(=O)(=O)COC(=O)CBr + ammonia (N) -> CS(=O)(=O)COC(=O)CN + hydrogen bromide (Br): exchange of bromine for amino | 2
CS(=O)(=O)COC(=O)CBr + chlorine (ClCl) -> CS(=O)(=O)C(Cl)OC(=O)CBr + hydrogen chloride (Cl): chlorination of a saturated carbon | -106
CS(=O)(=O)COC(=O)CBr + chlorine (ClCl) -> O=C(CBr)OCS(=O)(=O)CCl + hydrogen chloride (Cl): chlorination of a saturated carbon | -95
CS(=O)(=O)COC(=O)CBr + methane (C) -> bromomethane (CBr) + CC(=O)OCS(C)(=O)=O: exchange of groups with methane | -6
CS(=O)(=O)COC(=O)CC(=O)O + methylamine (CN) -> CNC(=O)CC(=O)OCS(C)(=O)=O + water (O): condensation of the acid with methylamine | -42
CS(=O)(=O)COC(=O)CC(=O)O + water (O) -> CS(=O)(=O)CO + malonic acid (O=C(O)CC(=O)O): hydrolysis of the C(=O)-O bond | 3
CS(=O)(=O)COC(=O)CC(=O)O + chlorine (ClCl) -> CS(=O)(=O)COC(=O)C(Cl)C(=O)O + hydrogen chloride (Cl): chlorination of a saturated carbon | -83
CS(=O)(=O)COC(=O)CC(=O)O + methane (C) -> acetic acid (CC(=O)O) + CC(=O)OCS(C)(=O)=O: exchange of groups with methane | -1
CS(=O)(=O)COC(=O)CC(=O)O + chlorine (ClCl) -> O=C(O)CC(=O)OCS(=O)(=O)CCl + hydrogen chloride (Cl): chlorination of a saturated carbon | -91
CS(=O)(=O)COC(=O)CC(=O)O -> CC(=O)OCS(C)(=O)=O + carbon dioxide (O=C=O): loss of carbon dioxide | -39
CS(=O)(=O)COC(=O)CC(=O)O + methane (C) -> CCC(=O)OCS(C)(=O)=O + formic acid (O=CO): exchange of groups with methane | 29
CS(=O)(=O)COC(=O)CC(=O)O + methanol (CO) -> COC(=O)CC(=O)OCS(C)(=O)=O + water (O): esterification with methanol | -23
CS(=O)(=O)COC(=O)CC(F)F + water (O) -> CS(=O)(=O)CO + O=C(O)CC(F)F: hydrolysis of the C(=O)-O bond | -3
CS(=O)(=O)COC(=O)CC(F)F + methane (C) -> CCC(=O)OCS(C)(=O)=O + FCF: exchange of groups with methane | 26
CS(=O)(=O)COC(=O)CC(F)F + chlorine (ClCl) -> CS(=O)(=O)COC(=O)CC(F)(F)Cl + hydrogen chloride (Cl): chlorination of a saturated carbon | -113
CS(=O)(=O)COC(=O)CC(F)F + methane (C) -> CCC(F)F + CS(=O)(=O)COC=O: exchange of groups with methane | 32
CS(=O)(=O)COC(=O)CC(F)F + chlorine (ClCl) -> CS(=O)(=O)C(Cl)OC(=O)CC(F)F + hydrogen chloride (Cl): chlorination of a saturated carbon | -105